Bond dissociation enthalpy by substituent (calculated, isolated molecules, 298.15 K, from a machine-learned potential, ±0.6 kcal/mol):

substituent: molecule, product, bond dissociation enthalpy (kcal/mol)
phenyl: c1ccc(-c2cc(-c3ccccc3)[nH]n2)cc1, [c]1c(-c2ccccc2)n[nH]c1-c1ccccc1 + [H], 119.8
vinyl: C=Cc1cc(-c2ccccc2)[nH]n1, C=Cc1[c]c(-c2ccccc2)[nH]n1 + [H], 120.2
dimethylphosphino: CP(C)c1cc(-c2ccccc2)[nH]n1, CP(C)c1[c]c(-c2ccccc2)[nH]n1 + [H], 120.3
H: c1ccc(-c2ccn[nH]2)cc1, [c]1cn[nH]c1-c1ccccc1 + [H], 120.4
amino: Nc1cc(-c2ccccc2)[nH]n1, Nc1[c]c(-c2ccccc2)[nH]n1 + [H], 120.4
hydroxymethyl: OCc1cc(-c2ccccc2)[nH]n1, OCc1[c]c(-c2ccccc2)[nH]n1 + [H], 120.5
phenoxy: c1ccc(Oc2cc(-c3ccccc3)[nH]n2)cc1, [c]1c(Oc2ccccc2)n[nH]c1-c1ccccc1 + [H], 121.0
mercapto: Sc1cc(-c2ccccc2)[nH]n1, Sc1[c]c(-c2ccccc2)[nH]n1 + [H], 121.0
ethynyl: C#Cc1cc(-c2ccccc2)[nH]n1, C#Cc1[c]c(-c2ccccc2)[nH]n1 + [H], 121.2
bromo: Brc1cc(-c2ccccc2)[nH]n1, Brc1[c]c(-c2ccccc2)[nH]n1 + [H], 121.7
acetyl: CC(=O)c1cc(-c2ccccc2)[nH]n1, CC(=O)c1[c]c(-c2ccccc2)[nH]n1 + [H], 121.8
carboxy: O=C(O)c1cc(-c2ccccc2)[nH]n1, O=C(O)c1[c]c(-c2ccccc2)[nH]n1 + [H], 122.4
nitro: O=[N+]([O-])c1cc(-c2ccccc2)[nH]n1, O=[N+]([O-])c1[c]c(-c2ccccc2)[nH]n1 + [H], 122.8